Calculated bond dissociation enthalpies (gas phase, 298.15 K, some bonds left out, machine-learned potential, ±2 kJ/mol):

CN(C)N1CCOC(S(C)(=O)=O)C1:

bond: radicals formed, bond dissociation enthalpy (kJ/mol)
- N-N: C[N]C + CS(=O)(=O)C1C[N]CCO1, 243.1
- C-N: [CH3] (methyl radical) + C[N]N1CCOC(S(C)(=O)=O)C1, 271.8
- C-S: CN(C)N1C[CH]OCC1 + C[S](=O)=O, 283.7
- C-S: CN(C)N1CCOC([S](=O)=O)C1 + [CH3] (methyl radical), 303.7
- C-H: [CH2]N(C)N1CCOC(S(C)(=O)=O)C1 + [H] (hydrogen atom), 389.5
- C-H: CN(C)N1[CH]COC(S(C)(=O)=O)C1 + [H] (hydrogen atom), 389.6
- C-H: CN(C)N1CCO[C](S(C)(=O)=O)C1 + [H] (hydrogen atom), 398.5
- C-H: CN(C)N1C[CH]OC(S(C)(=O)=O)C1 + [H] (hydrogen atom), 410.9
- C-H: [CH2]S(=O)(=O)C1CN(N(C)C)CCO1 + [H] (hydrogen atom), 437.2

CSCCCCCN:

- C-S: C[S] + [CH2]CCCCN, 304.2
- C-S: [CH3] (methyl radical) + NCCCCC[S], 305.4
- C-C: [CH2]SC + [CH2]CCCN, 340.7
- C-C: [CH2]CCCSC + [CH2]N, 342.0
- C-N: [CH2]CCCCSC + [NH2] (amino radical), 356.9
- C-C: [CH2]CSC + [CH2]CCN, 367.3
- C-C: [CH2]CCSC + [CH2]CN, 372.1
- C-H: CSCCCC[CH]N + [H] (hydrogen atom), 384.7
- C-H: CS[CH]CCCCN + [H] (hydrogen atom), 387.9
- C-H: [CH2]SCCCCCN + [H] (hydrogen atom), 390.1
- C-H: CSC[CH]CCCN + [H] (hydrogen atom), 406.8
- C-H: CSCC[CH]CCN + [H] (hydrogen atom), 413.3
- C-H: CSCCC[CH]CN + [H] (hydrogen atom), 414.8
- N-H: CSCCCCC[NH] + [H] (hydrogen atom), 417.7